## Calculated bond dissociation enthalpy by substituent (gas phase, 298.15 K, from a machine-learned potential, ±2 kJ/mol)

substituent	molecule	product	bond dissociation enthalpy (kJ/mol)
4-methoxyphenyl	C=C(C)CC(OC(C)=O)c1ccc(OC)cc1	C=C(C)CC([O])c1ccc(OC)cc1 + C[C]=O	420
isopropyl	C=C(C)CC(OC(C)=O)C(C)C	C=C(C)CC([O])C(C)C + C[C]=O	421
aminomethyl	C=C(C)CC(CN)OC(C)=O	C=C(C)CC([O])CN + C[C]=O	422
methyl	C=C(C)CC(C)OC(C)=O	C=C(C)CC(C)[O] + C[C]=O	425
2-furyl	C=C(C)CC(OC(C)=O)c1ccco1	C=C(C)CC([O])c1ccco1 + C[C]=O	427